## Bond dissociation enthalpy by substituent (computed, gas phase, 298.15 K, from a machine-learned potential, ±2 kJ/mol)

substituent: molecule; product; bond dissociation enthalpy (kJ/mol)
dimethylphosphino: CP(C)CC(=O)Cc1ccc(Cl)cc1; [CH2]P(C)C + O=[C]Cc1ccc(Cl)cc1; 338.7
carbamoyl: NC(=O)CC(=O)Cc1ccc(Cl)cc1; [CH2]C(N)=O + O=[C]Cc1ccc(Cl)cc1; 342.2
oxiranyl: O=C(Cc1ccc(Cl)cc1)CC1CO1; O=[C]Cc1ccc(Cl)cc1 + [CH2]C1CO1; 345.2
hydroxy: O=C(CO)Cc1ccc(Cl)cc1; O=[C]Cc1ccc(Cl)cc1 + [CH2]O; 345.2
acetoxy: CC(=O)OCC(=O)Cc1ccc(Cl)cc1; [CH2]OC(C)=O + O=[C]Cc1ccc(Cl)cc1; 345.4
H: CC(=O)Cc1ccc(Cl)cc1; [CH3] + O=[C]Cc1ccc(Cl)cc1; 355.6
trimethylsilyl: C[Si](C)(C)CC(=O)Cc1ccc(Cl)cc1; [CH2][Si](C)(C)C + O=[C]Cc1ccc(Cl)cc1; 358.6

dimethylamino: CN(C)c1cccc(CCCO)c1; CN(C)c1c[c]cc(CCCO)c1 + [H]; 468.4
H: OCCCc1ccccc1; OCCCc1c[c]ccc1 + [H]; 469.0
tert-butyl: CC(C)(C)c1cccc(CCCO)c1; CC(C)(C)c1c[c]cc(CCCO)c1 + [H]; 469.1
methylthio: CSc1cccc(CCCO)c1; CSc1c[c]cc(CCCO)c1 + [H]; 469.4
cyclopropyl: OCCCc1cccc(C2CC2)c1; OCCCc1c[c]cc(C2CC2)c1 + [H]; 469.5
isopropyl: CC(C)c1cccc(CCCO)c1; CC(C)c1c[c]cc(CCCO)c1 + [H]; 469.6
methyl: Cc1cccc(CCCO)c1; Cc1c[c]cc(CCCO)c1 + [H]; 469.6
benzyl: OCCCc1cccc(Cc2ccccc2)c1; OCCCc1c[c]cc(Cc2ccccc2)c1 + [H]; 469.6
amino: Nc1cccc(CCCO)c1; Nc1c[c]cc(CCCO)c1 + [H]; 469.6
ethyl: CCc1cccc(CCCO)c1; CCc1c[c]cc(CCCO)c1 + [H]; 469.7
aminomethyl: NCc1cccc(CCCO)c1; NCc1c[c]cc(CCCO)c1 + [H]; 469.7
hydroxymethyl: OCCCc1cccc(CO)c1; OCCCc1c[c]cc(CO)c1 + [H]; 470.1
mercapto: OCCCc1cccc(S)c1; OCCCc1c[c]cc(S)c1 + [H]; 470.1
methoxy: COc1cccc(CCCO)c1; COc1c[c]cc(CCCO)c1 + [H]; 470.1
phenyl: OCCCc1cccc(-c2ccccc2)c1; OCCCc1c[c]cc(-c2ccccc2)c1 + [H]; 470.3
hydroxy: OCCCc1cccc(O)c1; OCCCc1c[c]cc(O)c1 + [H]; 470.5
vinyl: C=Cc1cccc(CCCO)c1; C=Cc1c[c]cc(CCCO)c1 + [H]; 470.6
acetyl: CC(=O)c1cccc(CCCO)c1; CC(=O)c1c[c]cc(CCCO)c1 + [H]; 470.6
bromo: OCCCc1cccc(Br)c1; OCCCc1c[c]cc(Br)c1 + [H]; 470.9
acetamido: CC(=O)Nc1cccc(CCCO)c1; CC(=O)Nc1c[c]cc(CCCO)c1 + [H]; 471.0
carbamoyl: NC(=O)c1cccc(CCCO)c1; NC(=O)c1c[c]cc(CCCO)c1 + [H]; 471.2
chloro: OCCCc1cccc(Cl)c1; OCCCc1c[c]cc(Cl)c1 + [H]; 471.3
methoxycarbonyl: COC(=O)c1cccc(CCCO)c1; COC(=O)c1c[c]cc(CCCO)c1 + [H]; 471.3
ethynyl: C#Cc1cccc(CCCO)c1; C#Cc1c[c]cc(CCCO)c1 + [H]; 471.4
formyl: O=Cc1cccc(CCCO)c1; O=Cc1c[c]cc(CCCO)c1 + [H]; 471.4
carboxy: O=C(O)c1cccc(CCCO)c1; O=C(O)c1c[c]cc(CCCO)c1 + [H]; 471.5
fluoro: OCCCc1cccc(F)c1; OCCCc1c[c]cc(F)c1 + [H]; 471.6
acetoxy: CC(=O)Oc1cccc(CCCO)c1; CC(=O)Oc1c[c]cc(CCCO)c1 + [H]; 471.8
methylsulfonyl: CS(=O)(=O)c1cccc(CCCO)c1; CS(=O)(=O)c1c[c]cc(CCCO)c1 + [H]; 472.5
trifluoromethyl: OCCCc1cccc(C(F)(F)F)c1; OCCCc1c[c]cc(C(F)(F)F)c1 + [H]; 473.0
cyano: N#Cc1cccc(CCCO)c1; N#Cc1c[c]cc(CCCO)c1 + [H]; 473.3
nitro: O=[N+]([O-])c1cccc(CCCO)c1; O=[N+]([O-])c1c[c]cc(CCCO)c1 + [H]; 473.6

trifluoromethyl: NC(=O)c1ccccc1C(F)(F)F; NC(=O)c1c[c]ccc1C(F)(F)F + [H]; 469.7
H: NC(=O)c1ccccc1; NC(=O)c1c[c]ccc1 + [H]; 472.2
formyl: NC(=O)c1ccccc1C=O; NC(=O)c1c[c]ccc1C=O + [H]; 472.4
aminomethyl: NCc1ccccc1C(N)=O; NCc1cc[c]cc1C(N)=O + [H]; 472.5
methoxycarbonyl: COC(=O)c1ccccc1C(N)=O; COC(=O)c1cc[c]cc1C(N)=O + [H]; 472.6
cyclopropyl: NC(=O)c1ccccc1C1CC1; NC(=O)c1c[c]ccc1C1CC1 + [H]; 472.7
carbamoyl: NC(=O)c1ccccc1C(N)=O; NC(=O)c1c[c]ccc1C(N)=O + [H]; 472.8
acetyl: CC(=O)c1ccccc1C(N)=O; CC(=O)c1cc[c]cc1C(N)=O + [H]; 472.9
benzyl: NC(=O)c1ccccc1Cc1ccccc1; NC(=O)c1c[c]ccc1Cc1ccccc1 + [H]; 472.9
isopropyl: CC(C)c1ccccc1C(N)=O; CC(C)c1cc[c]cc1C(N)=O + [H]; 473.0
ethyl: CCc1ccccc1C(N)=O; CCc1cc[c]cc1C(N)=O + [H]; 473.1
ethynyl: C#Cc1ccccc1C(N)=O; C#Cc1cc[c]cc1C(N)=O + [H]; 473.1
methylthio: CSc1ccccc1C(N)=O; CSc1cc[c]cc1C(N)=O + [H]; 473.1
phenyl: NC(=O)c1ccccc1-c1ccccc1; NC(=O)c1c[c]ccc1-c1ccccc1 + [H]; 473.2
hydroxymethyl: NC(=O)c1ccccc1CO; NC(=O)c1c[c]ccc1CO + [H]; 473.3
methyl: Cc1ccccc1C(N)=O; Cc1cc[c]cc1C(N)=O + [H]; 473.3
methylsulfonyl: CS(=O)(=O)c1ccccc1C(N)=O; CS(=O)(=O)c1cc[c]cc1C(N)=O + [H]; 473.3
vinyl: C=Cc1ccccc1C(N)=O; C=Cc1cc[c]cc1C(N)=O + [H]; 473.3
tert-butyl: CC(C)(C)c1ccccc1C(N)=O; CC(C)(C)c1cc[c]cc1C(N)=O + [H]; 473.4
cyano: N#Cc1ccccc1C(N)=O; N#Cc1cc[c]cc1C(N)=O + [H]; 473.7
carboxy: NC(=O)c1ccccc1C(=O)O; NC(=O)c1c[c]ccc1C(=O)O + [H]; 474.1
dimethylamino: CN(C)c1ccccc1C(N)=O; CN(C)c1cc[c]cc1C(N)=O + [H]; 474.2
bromo: NC(=O)c1ccccc1Br; NC(=O)c1c[c]ccc1Br + [H]; 475.0
mercapto: NC(=O)c1ccccc1S; NC(=O)c1c[c]ccc1S + [H]; 475.1
chloro: NC(=O)c1ccccc1Cl; NC(=O)c1c[c]ccc1Cl + [H]; 475.2
acetoxy: CC(=O)Oc1ccccc1C(N)=O; CC(=O)Oc1cc[c]cc1C(N)=O + [H]; 475.2
nitro: NC(=O)c1ccccc1[N+](=O)[O-]; NC(=O)c1c[c]ccc1[N+](=O)[O-] + [H]; 475.3
acetamido: CC(=O)Nc1ccccc1C(N)=O; CC(=O)Nc1cc[c]cc1C(N)=O + [H]; 475.5
methoxy: COc1ccccc1C(N)=O; COc1cc[c]cc1C(N)=O + [H]; 476.1
fluoro: NC(=O)c1ccccc1F; NC(=O)c1c[c]ccc1F + [H]; 476.1
hydroxy: NC(=O)c1ccccc1O; NC(=O)c1c[c]ccc1O + [H]; 476.9
amino: NC(=O)c1ccccc1N; NC(=O)c1c[c]ccc1N + [H]; 477.0